**Computed geometry (isolated molecules, Å, at the energy minimum)**

32
C10H12FN5O3S
N -0.4700 0.5937 2.0662
N -1.7308 2.7310 -0.2030
H -0.0817 -3.3959 -2.5212
O -0.3631 -0.7313 2.4947
C 0.3448 3.0419 0.7078
C -2.0362 -1.2499 0.1236
O 1.9343 0.5780 -0.8302
C -0.6665 0.7172 0.8036
C 1.7042 -0.3156 -0.0292
H -0.2842 -0.6216 3.4461
H -0.2163 0.8164 -1.9589
H -1.9583 0.8066 -1.6279
N -1.5880 3.9895 -0.4268
F 1.9506 -2.7419 -1.2747
H -2.1751 -2.0212 -0.6288
C 1.5736 2.7801 1.3646
H 0.4452 -1.9591 0.6006
C -1.0540 0.2037 -1.6320
H 2.1462 -1.1657 1.7726
H -1.2008 -0.6068 -2.3434
C -0.8135 -0.3950 -0.2418
H -1.9257 -1.7220 1.0947
N 2.5739 2.5825 1.9134
N 2.4683 -0.5427 1.0570
C -0.6710 2.1508 0.4304
H 0.9524 -1.3989 -2.3385
S -0.1171 4.5655 0.1318
O -0.2520 -2.9417 -1.6921
H -2.9234 -0.6166 0.1420
H 3.1619 0.1481 1.2905
C 0.7688 -2.0396 -1.4768
C 0.5031 -1.2394 -0.2143

Structure: CC(C)(/C(=N\O)c1nnsc1C#N)[C@H](C(N)=O)[C@H](O)F

32
C10H12FN5O3S
H -1.6146 0.7434 -1.7975
O -1.6251 2.6321 -0.0888
C -0.6444 0.2710 -1.6622
N 1.1637 -1.7910 0.9085
S 3.9708 -0.7355 -2.3605
H -1.5350 -2.2008 -1.0988
H 0.1204 1.0378 -1.7631
H -1.7219 -2.0421 0.6524
H -2.6646 -1.0166 -0.4465
C 3.6262 -0.0352 0.2807
C 0.7564 -1.1203 -0.1070
N 4.0752 0.3894 1.2603
H 0.2552 2.6271 -0.0183
F 0.0420 2.0991 2.4267
N 2.6664 -1.4168 -3.1612
N 1.6314 -1.5147 -2.4040
C -0.5944 -0.4251 -0.2979
C 3.0952 -0.5694 -0.9202
H 1.1978 0.6518 1.6983
C 0.4312 1.3284 1.3319
O 0.9904 2.1201 0.3677
H -3.8484 2.0382 0.8073
C -0.8271 0.5791 0.8833
H 0.7155 -2.3472 2.6142
C -1.8859 1.6155 0.5393
O 0.2418 -1.8377 1.9513
C -1.6983 -1.4942 -0.2858
H -0.5124 -0.4624 -2.4533
H -3.3241 0.5876 1.5879
N -3.1450 1.3338 0.9442
C 1.8207 -1.0505 -1.1350
H -1.1591 0.0053 1.7460

Structure: CC(C)(/C(=N\O)c1nnsc1C#N)[C@H](C(N)=O)[C@@H](O)F

34
C12H14N6O2
H -1.3295 -1.1215 -0.0510
H -0.2422 -2.9862 3.2434
H -0.2382 -2.3762 -0.6205
C 0.5233 3.2805 -4.3207
H 1.8461 0.0825 2.9264
H 1.4560 0.5695 -5.8188
N -1.4970 -0.6761 3.6699
O 1.7649 -0.4483 0.3372
N -0.0946 -0.5881 -1.6419
C 1.5552 -0.9624 3.0063
N -1.2875 0.6613 1.9572
C -0.8162 -0.4439 2.5592
C 0.1084 2.7656 -3.1003
C -0.1993 0.7468 -1.6592
H -3.1229 0.4739 4.4677
C -0.3212 -1.3088 -0.4205
H 0.3685 -1.0095 -2.4312
H 1.2819 -1.1788 4.0368
H 0.4722 4.3412 -4.5265
N -2.3148 1.1792 2.6689
C 0.3600 -1.2670 2.1042
N 1.0041 2.5089 -5.2975
C 0.7110 -0.9409 0.6547
H -1.0286 1.0637 1.0581
C -2.3937 0.3442 3.6877
N 0.6962 0.5995 -3.9079
H 0.8309 -3.3718 1.8846
H 2.4089 -1.5747 2.7207
C -0.0082 -2.7551 2.2073
H -0.8843 -3.0014 1.6090
H -0.2795 3.3792 -2.3025
C 0.2182 1.3943 -2.9472
O -0.6137 1.4164 -0.7183
C 1.0655 1.2040 -5.0352

Structure: CC(C)(C(=O)CNC(=O)c1ccncn1)c1ncn[nH]1

49
C19H26N2O2
H -3.6590 -2.4202 2.3731
O 0.5433 -0.8072 -1.4605
H -0.1547 2.2451 -1.3323
H 2.3355 -0.2275 -2.5248
N 5.8476 1.5992 -3.9830
H -0.7416 -1.4111 0.5672
H 0.8623 -2.0497 2.2675
H 0.8235 0.3173 3.4871
C 2.5756 0.8202 -2.5734
C 3.1905 3.6174 -2.6815
H -3.4023 -0.3149 1.0674
C -2.3166 -0.7330 -1.4688
C -0.2668 0.3325 1.6671
C 0.2963 -1.7360 3.1500
C -2.5451 -0.7894 1.5477
O 5.3034 2.8528 -3.6637
N 0.4176 1.4574 -1.5754
H -3.3145 -0.8430 -1.0456
C 3.7901 1.2929 -3.0853
H -0.9485 -3.2895 1.2998
H 5.1969 -0.3367 -3.8128
H -0.6242 1.3596 1.7854
H -2.0597 -4.1539 2.3174
C -1.6579 -3.1580 2.1202
H -2.4213 -0.3164 -2.4717
C -2.8327 -2.2868 1.6699
C 4.9664 0.7022 -3.6456
C -1.4592 0.1855 -0.5912
C -0.0172 -0.2373 3.0659
H -3.1844 -2.6676 0.7077
C 1.6781 1.7735 -2.1165
H -1.8547 -1.7143 -1.5527
H -1.5836 -2.2502 4.0857
C -2.1402 1.5505 -0.4987
H 1.2665 3.8653 -1.8085
H -2.5022 -0.3579 2.5480
H -3.1235 1.4440 -0.0439
H -0.8646 -0.0205 3.7204
H -2.2949 1.9768 -1.4915
H -1.5855 2.2659 0.1096
C 4.0796 2.6471 -3.1324
C -0.8903 -2.6922 3.3627
C 1.9933 3.1518 -2.1766
H 3.4206 4.6708 -2.7206
H 0.6927 0.3932 1.1454
H 0.9673 -1.8764 3.9992
C -0.0728 0.2244 -1.2524
C -1.2400 -0.4698 0.8004
H -0.4893 -3.5857 3.8447

Structure: CC(C)(C(=O)Nc1ccc2oncc2c1)C1CCCCCCC1

35
C14H14N6O
H 0.2680 1.0052 -5.1801
N 1.3657 0.0176 3.2192
H 0.6949 -2.0275 -2.1717
N -0.8594 3.8687 -2.6151
H -2.0707 -1.4347 1.7296
C -0.2525 1.2227 -1.7989
C -0.6330 2.2211 -0.8685
N 0.2458 -0.3804 2.6389
C 1.0182 -2.6878 2.6806
N -0.0522 -0.4865 -0.1057
C 0.3907 -1.6205 0.5009
H -0.5313 0.1728 0.4860
H -1.5009 -3.1119 1.7027
C -1.3815 -2.1425 2.1820
O 0.9445 -2.5460 -0.0559
C 1.0836 1.2828 3.4995
C 0.0720 -1.7058 2.0161
H 0.7925 -2.7494 3.7432
H -0.6976 2.0330 0.1948
C 0.2164 0.6849 -4.1485
C -0.1777 1.6114 -3.1560
H 0.8798 -3.6606 2.2194
C 0.0624 -0.1291 -1.4599
C 0.5271 -0.5975 -3.7870
N -0.6692 0.5732 2.5480
H 2.0530 -2.3866 2.5537
H 1.7682 1.9414 4.0001
H -1.2062 4.2565 -0.6113
H 0.8330 -1.3157 -4.5338
C 0.4495 -1.0145 -2.4405
N -0.1480 1.6454 3.0961
H -0.4477 3.2584 -4.5224
C -0.4997 2.9531 -3.4826
H -1.6203 -2.2376 3.2398
C -0.9173 3.4863 -1.3129

Structure: CC(C)(C(=O)Nc1cccc2cnccc12)n1ncnn1